Reaction enthalpies from bond strengths, calculated (gas phase, 298.15 K, bond dissociation enthalpies in kJ/mol, ±2 kJ/mol)

O=C(O)c1cc(O)no1 + C -> Cc1cc(O)no1 + O=CO; broken C-C in O=C(O)c1cc(O)no1 453, C-H in C 438; formed C-C in Cc1cc(O)no1 471, C-H in O=CO 412; ΔH 891 - 883 = 8 kJ/mol

O=Cc1cc(C2CC2)on1 + N -> Nc1cc(C=O)no1 + C1CC1; broken C-C in O=Cc1cc(C2CC2)on1 514, N-H in N 449; formed C-N in Nc1cc(C=O)no1 477, C-H in C1CC1 455; ΔH 963 - 932 = 31 kJ/mol

O=Cc1cc(CO)no1 + ClCl -> O=Cc1cc(C(O)Cl)no1 + Cl; broken C-H in O=Cc1cc(CO)no1 344, Cl-Cl in ClCl 242; formed C-Cl in O=Cc1cc(C(O)Cl)no1 289, H-Cl in Cl 431; ΔH 586 - 720 = -134 kJ/mol

O=Cc1cc(Cc2ccccc2)no1 + N -> Nc1ccccc1 + Cc1cc(C=O)on1; broken C-C in O=Cc1cc(Cc2ccccc2)no1 395, N-H in N 449; formed C-N in Nc1ccccc1 435, C-H in Cc1cc(C=O)on1 393; ΔH 844 - 828 = 16 kJ/mol

O=Cc1cc(F)no1 + F -> FF + O=Cc1ccno1; broken F-C in O=Cc1cc(F)no1 533, F-H in F 570; formed F-F in FF 160, C-H in O=Cc1ccno1 493; ΔH 1103 - 653 = 450 kJ/mol

O=Cc1cc([N+](=O)[O-])on1 + O -> O=C(O)c1cc([N+](=O)[O-])on1 + [H][H]; broken C-H in O=Cc1cc([N+](=O)[O-])on1 391, O-H in O 496; formed C-O in O=C(O)c1cc([N+](=O)[O-])on1 462, H-H in [H][H] 435; ΔH 887 - 897 = -10 kJ/mol

O=[N+]([O-])c1cc(C(F)(F)F)no1 + N -> Nc1cc(C(F)(F)F)no1 + O=[NH+][O-]; broken C-N in O=[N+]([O-])c1cc(C(F)(F)F)no1 287, N-H in N 449; formed C-N in Nc1cc(C(F)(F)F)no1 478, N-H in O=[NH+][O-] 294; ΔH 736 - 772 = -36 kJ/mol